## Bond lengths and angles (calculated, isolated molecules, atoms numbered as in the SMILES, hydrogens last)

### CO[N@]1C[C@@H]1[N+](=O)[O-]

bond	length (Å)
C1-O2	1.422
O2-N3	1.424
N3-C4	1.464
C4-C5	1.467
C5-N6	1.473
N6=O7	1.224
N6-O8	1.217
C5-N3	1.486

angle	value (degrees)
C1-O2-N3	107.1
O2-N3-C4	108.2
O2-N3-C5	110.6
C4-N3-C5	59.6
N3-C4-C5	60.9
C4-C5-N6	118.2
C4-C5-N3	59.4
N6-C5-N3	115.9
C5-N6-O7	114.8
C5-N6-O8	119.5
O7-N6-O8	125.7

### CC(=S)c1ccc([N+](=O)[O-])cc1

bond	length (Å)
C1-C2	1.503
C2=S3	1.630
C2-C4	1.484
C4:C5	1.401
C5:C6	1.384
C6:C7	1.388
C7-N8	1.469
N8=O9	1.222
N8-O10	1.222
C7:C11	1.383
C11:C12	1.388
C12:C4	1.400

angle	value (degrees)
C1-C2-S3	120.5
C1-C2-C4	117.2
S3-C2-C4	122.3
C2-C4-C5	120.8
C2-C4-C12	120.5
C5-C4-C12	118.7
C4-C5-C6	121.0
C5-C6-C7	118.6
C6-C7-N8	118.9
C6-C7-C11	122.3
N8-C7-C11	118.8
C7-N8-O9	117.5
C7-N8-O10	117.5
O9-N8-O10	125.0

### CSC/C(O)=C/F

bond	length (Å)
C1-S2	1.798
S2-C3	1.812
C3-C4	1.485
C4-O5	1.357
C4=C6	1.332
C6-F7	1.355

angle	value (degrees)
C1-S2-C3	99.1
S2-C3-C4	113.7
C3-C4-O5	114.6
C3-C4-C6	122.6
O5-C4-C6	122.8
C4-C6-F7	119.1